## Reaction energies (computed, isolated molecules, 298.15 K, machine-learned potential, ±0.03 eV)

| reaction | type | reaction enthalpy (eV) | Gibbs energy of reaction (eV) | log10 K |
| --- | --- | --- | --- | --- |
| C=Cc1ccc(C2CC2)s1 + O[N+](=O)[O-] ⇌ C=Cc1sc(C2CC2)cc1[N+](=O)[O-] + O | nitration of the aromatic ring with nitric acid | -1.220 | -1.162 | 19.6 |
| C=Cc1ccc(C2CC2)s1 + C=CC=C ⇌ C1=CCC(c2ccc(C3CC3)s2)CC1 | Diels-Alder reaction with 1,3-butadiene | -1.591 | -0.953 | 16.1 |
| C=Cc1ccc(C2CC2)s1 + ClCl ⇌ C=Cc1cc(Cl)c(C2CC2)s1 + Cl | chlorination of the aromatic ring | -1.232 | -1.214 | 20.5 |
| C=Cc1ccc(C2CC2)s1 + ClCl ⇌ C=Cc1ccc(C2(Cl)CC2)s1 + Cl | chlorination of a saturated carbon | -1.227 | -1.195 | 20.2 |
| C=Cc1ccc(C2CC2)s1 + Br ⇌ CC(Br)c1ccc(C2CC2)s1 | addition of hydrogen bromide to the C=C bond | -0.656 | -0.189 | 3.2 |
| C=Cc1ccc(C2CC2)s1 + Br ⇌ BrCCc1ccc(C2CC2)s1 | addition of hydrogen bromide to the C=C bond | -0.594 | -0.146 | 2.5 |
| C=Cc1ccc(C2CC2)s1 + O[N+](=O)[O-] ⇌ C=Cc1cc([N+](=O)[O-])c(C2CC2)s1 + O | nitration of the aromatic ring with nitric acid | -1.271 | -1.206 | 20.4 |
| C=Cc1ccc(C2CC2)s1 + O ⇌ OCCc1ccc(C2CC2)s1 | addition of water to the C=C bond | -0.288 | 0.197 | -3.3 |